Deprotonation enthalpies, calculated (isolated molecules, 298.15 K, from a machine-learned potential, ±2 kJ/mol):

CC#CNC(=O)NO:

ion formed: atom, deprotonation enthalpy (kJ/mol)
CC#C[N-]C(=O)NO: N, 1408.8
CC#CNC(=O)[N-]O: N, 1436.5
CC#CNC(=O)N[O-]: O, 1452.1

CC#CNC(=O)NOC:

CC#C[N-]C(=O)NOC: N, 1430.6
CC#CNC(=O)[N-]OC: N, 1456.1

CC(=O)CNC(=O)NO:

CC(=O)C[N-]C(=O)NO: N, 1439.1
CC(=O)CNC(=O)[N-]O: N, 1439.5
CC(=O)[CH-]NC(=O)NO: C, 1443.2
CC(=O)CNC(=O)N[O-]: O, 1454.8
[CH2-]C(=O)CNC(=O)NO: C, 1456.0

CC(=O)NC(=O)NCO:

CC(=O)[N-]C(=O)NCO: N, 1429.8
CC(=O)NC(=O)[N-]CO: N, 1446.7
CC(=O)NC(=O)NC[O-]: O, 1471.6
[CH2-]C(=O)NC(=O)NCO: C, 1483.0